## Reaction enthalpies from bond strengths, computed (gas phase, 298.15 K, bond dissociation enthalpies in kcal/mol, from a machine-learned potential, ±0.7 kcal/mol)

FC(F)C(Oc1ccccc1)c1ccccc1 + hydrogen chloride (Cl) -> FC(F)C(Oc1ccccc1Cl)c1ccccc1 + hydrogen ([H][H])
Broken: C-H in FC(F)C(Oc1ccccc1)c1ccccc1 114.3, Cl-H in hydrogen chloride (Cl) 103.0
Formed: C-Cl in FC(F)C(Oc1ccccc1Cl)c1ccccc1 96.8, H-H in hydrogen ([H][H]) 104.1
ΔH = 217.3 - 200.9 = 16.4 kcal/mol